## Calculated vibrations (isolated molecules, harmonic)

### C=C[C@H](O)/C=C\C(=O)N(C)C, C8H13NO2

Vibrational wavenumbers, cm⁻¹: 31, 62, 83, 100, 106, 124, 176, 184, 219, 282, 321, 366, 399, 423, 442, 552, 586, 652, 656, 677, 721, 806, 845, 952, 965, 992, 1004, 1014, 1018, 1055, 1087, 1133, 1170, 1174, 1182, 1227, 1292, 1309, 1316, 1334, 1405, 1424, 1438, 1462, 1473, 1485, 1504, 1510, 1516, 1555, 1666, 1695, 1700, 2994, 3028, 3033, 3090, 3095, 3148, 3157, 3163, 3164, 3180, 3188, 3257, 3684
Zero-point energy: 127.3 kcal/mol
Entropy at 298.15 K (vibrations below 60 cm^-1 counted as 60): 465.5 J/(mol K)
Rotational constants (GHz): 2.849, 0.517, 0.467

### CN[C@]12CCNCC[C@]1(CN(C)C)N[C@H](C=O)C2, C13H26N4O

Vibrational wavenumbers, cm⁻¹: 33, 76, 96, 107, 120, 123, 150, 167, 182, 200, 225, 254, 266, 276, 283, 301, 312, 328, 364, 371, 389, 411, 418, 440, 452, 464, 502, 523, 618, 636, 657, 695, 734, 768, 781, 810, 828, 849, 856, 882, 890, 924, 940, 954, 971, 1004, 1024, 1044, 1066, 1071, 1072, 1081, 1100, 1103, 1108, 1125, 1153, 1160, 1169, 1178, 1190, 1196, 1204, 1214, 1225, 1256, 1274, 1286, 1295, 1303, 1316, 1341, 1343, 1352, 1362, 1382, 1392, 1393, 1403, 1410, 1436, 1438, 1456, 1465, 1471, 1480, 1481, 1490, 1492, 1494, 1499, 1501, 1505, 1508, 1510, 1512, 1520, 1527, 1535, 1765, 2936, 2940, 2942, 2965, 2973, 2978, 3010, 3010, 3034, 3036, 3061, 3068, 3068, 3069, 3071, 3074, 3085, 3101, 3114, 3121, 3125, 3139, 3147, 3503, 3527, 3549
Zero-point energy: 250.1 kcal/mol
Entropy at 298.15 K (vibrations below 60 cm^-1 counted as 60): 555.6 J/(mol K)
Rotational constants (GHz): 0.484, 0.461, 0.316

### CC(=O)O[C@H](CCO)[N+](=O)[O-], C5H9NO5

Vibrational wavenumbers, cm⁻¹: 42, 47, 74, 87, 105, 121, 178, 186, 252, 288, 345, 369, 405, 487, 555, 599, 662, 680, 760, 837, 909, 936, 952, 1008, 1058, 1073, 1112, 1119, 1174, 1226, 1251, 1262, 1300, 1329, 1384, 1394, 1414, 1423, 1458, 1479, 1481, 1487, 1532, 1631, 1832, 3028, 3066, 3068, 3074, 3132, 3144, 3161, 3186, 3864
Zero-point energy: 97.3 kcal/mol
Entropy at 298.15 K (vibrations below 60 cm^-1 counted as 60): 458.6 J/(mol K)
Rotational constants (GHz): 1.255, 0.941, 0.648

### C=C[C@H](Cc1ccccc1)N/C=C\CC(C)=O, C15H19NO

Vibrational wavenumbers, cm⁻¹: 18, 25, 30, 56, 57, 70, 83, 111, 126, 143, 189, 224, 254, 289, 336, 358, 364, 395, 411, 459, 485, 528, 532, 577, 608, 629, 659, 688, 710, 726, 743, 771, 817, 838, 853, 859, 903, 928, 937, 954, 966, 972, 986, 1004, 1018, 1019, 1038, 1048, 1050, 1067, 1102, 1134, 1140, 1172, 1176, 1192, 1199, 1225, 1235, 1263, 1279, 1312, 1314, 1328, 1329, 1342, 1358, 1372, 1395, 1421, 1462, 1470, 1484, 1488, 1488, 1495, 1532, 1535, 1633, 1655, 1690, 1701, 1748, 3030, 3040, 3042, 3044, 3089, 3110, 3117, 3133, 3143, 3164, 3165, 3172, 3173, 3185, 3194, 3206, 3214, 3234, 3508
Zero-point energy: 192.3 kcal/mol
Entropy at 298.15 K (vibrations below 60 cm^-1 counted as 60): 569.4 J/(mol K)
Rotational constants (GHz): 1.154, 0.195, 0.190